Conformers of CS/C=C\C=C/O (calculated, gas phase, atoms numbered as in the SMILES, hydrogens last, machine-learned potential, ±0.4 kJ/mol)

{"conformer": "1", "shape": "C1-S2-C3-C4 49°; C3-C4-C5-C6 34°; C5-C6-O7-H15 -15°", "energy_above_the_lowest_kj_per_mol": 0.0}
{"conformer": "2", "shape": "C1-S2-C3-C4 152°; C3-C4-C5-C6 -37°; C5-C6-O7-H15 21°", "energy_above_the_lowest_kj_per_mol": 1.8}
{"conformer": "3", "shape": "C1-S2-C3-C4 180°; C3-C4-C5-C6 -180°; C5-C6-O7-H15 0°", "energy_above_the_lowest_kj_per_mol": 3.1}
{"conformer": "4", "shape": "C1-S2-C3-C4 -165°; C3-C4-C5-C6 -176°; C5-C6-O7-H15 -179°", "energy_above_the_lowest_kj_per_mol": 4.3}